## Conformers, computed (gas phase, atoms numbered as in the SMILES, hydrogens last, ±0.1 kcal/mol)

### C/C=C/N(C)CO

conformer,shape,energy above the lowest (kcal/mol)
1,C2-C3-N4-C5 149°; C3-N4-C6-O7 71°; N4-C6-O7-H18 -59°,0.00
2,C2-C3-N4-C5 -9°; C3-N4-C6-O7 76°; N4-C6-O7-H18 172°,0.95
3,C2-C3-N4-C5 -141°; C3-N4-C6-O7 -74°; N4-C6-O7-H18 -172°,2.45
4,C2-C3-N4-C5 -139°; C3-N4-C6-O7 165°; N4-C6-O7-H18 156°,4.27

18
C/C=C/N(C)CO conformer 1, 0.00 kcal/mol
C -2.206 -1.728 -0.070
C -1.085 -0.804 -0.434
C -0.048 -0.577 0.384
N 1.102 0.168 0.128
C 1.690 0.820 1.287
C 1.104 0.961 -1.064
O 0.242 2.088 -1.020
H -2.087 -2.098 0.947
H -3.174 -1.228 -0.134
H -2.246 -2.591 -0.737
H -1.119 -0.356 -1.421
H -0.046 -1.039 1.365
H 2.695 1.152 1.035
H 1.111 1.684 1.622
H 1.760 0.104 2.103
H 2.102 1.368 -1.211
H 0.854 0.315 -1.907
H -0.650 1.762 -0.872

18
C/C=C/N(C)CO conformer 2, 0.95 kcal/mol
C 2.784 -0.358 -0.790
C 1.507 -0.445 -0.012
C 0.495 0.409 -0.198
N -0.696 0.468 0.525
C -0.953 -0.611 1.455
C -1.827 0.956 -0.179
O -2.325 -0.043 -1.071
H 3.639 -0.172 -0.138
H 2.740 0.449 -1.520
H 2.986 -1.286 -1.326
H 1.427 -1.230 0.728
H 0.574 1.181 -0.955
H -1.901 -0.425 1.955
H -1.002 -1.584 0.957
H -0.164 -0.641 2.204
H -2.601 1.225 0.543
H -1.527 1.844 -0.739
H -3.155 0.264 -1.440

18
C/C=C/N(C)CO conformer 3, 2.45 kcal/mol
C -0.960 -2.301 -1.427
C -0.308 -1.336 -0.487
C -0.197 -0.032 -0.760
N 0.498 0.936 -0.028
C -0.150 2.232 0.069
C 1.206 0.524 1.127
O 0.306 0.240 2.203
H -0.255 -3.054 -1.781
H -1.361 -1.785 -2.299
H -1.779 -2.834 -0.942
H 0.076 -1.725 0.447
H -0.641 0.366 -1.666
H 0.572 2.968 0.420
H -0.494 2.532 -0.919
H -1.004 2.225 0.751
H 1.785 -0.366 0.875
H 1.882 1.331 1.420
H 0.823 0.081 2.995

18
C/C=C/N(C)CO conformer 4, 4.27 kcal/mol
C -1.115 1.435 -2.316
C -0.892 0.577 -1.109
C 0.334 0.290 -0.651
N 0.688 -0.566 0.392
C 1.747 -0.055 1.249
C -0.396 -1.173 1.103
O 0.132 -2.239 1.866
H -0.170 1.815 -2.703
H -1.604 0.880 -3.117
H -1.751 2.290 -2.082
H -1.771 0.175 -0.623
H 1.196 0.736 -1.136
H 1.395 0.766 1.887
H 2.123 -0.856 1.876
H 2.556 0.316 0.624
H -0.901 -0.450 1.765
H -1.113 -1.542 0.369
H -0.459 -2.398 2.603

### C/C=C\N(C)CO

conformer,shape,energy above the lowest (kcal/mol)
1,C2-C3-N4-C5 6°; C3-N4-C6-O7 -80°; N4-C6-O7-H18 64°,0.00
2,C2-C3-N4-C5 163°; C3-N4-C6-O7 156°; N4-C6-O7-H18 -54°,0.21
3,C2-C3-N4-C5 67°; C3-N4-C6-O7 65°; N4-C6-O7-H18 49°,0.72
4,C2-C3-N4-C5 -147°; C3-N4-C6-O7 -82°; N4-C6-O7-H18 -158°,1.53
5,C2-C3-N4-C5 15°; C3-N4-C6-O7 -79°; N4-C6-O7-H18 -173°,2.15

18
C/C=C\N(C)CO conformer 1, 0.00 kcal/mol
C 0.197 1.962 1.420
C -0.941 1.330 0.671
C -0.973 0.348 -0.246
N 0.032 -0.398 -0.858
C 1.411 -0.262 -0.434
C -0.347 -1.724 -1.242
O -0.337 -2.672 -0.184
H 1.045 1.302 1.560
H 0.553 2.863 0.916
H -0.144 2.268 2.409
H -1.914 1.764 0.865
H -1.949 0.091 -0.641
H 2.036 -0.832 -1.119
H 1.710 0.781 -0.484
H 1.586 -0.639 0.577
H 0.373 -2.103 -1.963
H -1.334 -1.675 -1.704
H -1.002 -2.405 0.456

18
C/C=C\N(C)CO conformer 2, 0.21 kcal/mol
C -0.677 1.649 -1.494
C -0.864 0.174 -1.648
C -0.599 -0.738 -0.706
N -0.056 -0.452 0.565
C -0.238 -1.530 1.524
C 1.305 0.047 0.557
O 1.584 0.790 1.718
H 0.247 1.998 -1.960
H -1.497 2.189 -1.966
H -0.646 1.923 -0.439
H -1.252 -0.193 -2.588
H -0.824 -1.784 -0.897
H 0.166 -1.221 2.484
H -1.298 -1.739 1.643
H 0.271 -2.450 1.208
H 1.441 0.641 -0.346
H 2.036 -0.768 0.559
H 0.903 1.464 1.786

18
C/C=C\N(C)CO conformer 3, 0.72 kcal/mol
C -1.233 1.800 0.961
C 0.145 1.758 0.381
C 0.761 0.659 -0.063
N 0.172 -0.629 -0.112
C -0.928 -0.756 -1.061
C 1.154 -1.675 -0.289
O 2.009 -1.757 0.820
H -1.262 2.462 1.826
H -1.550 0.808 1.276
H -1.965 2.180 0.245
H 0.700 2.685 0.327
H 1.792 0.714 -0.398
H -0.594 -0.663 -2.102
H -1.403 -1.727 -0.932
H -1.668 0.016 -0.874
H 0.612 -2.609 -0.455
H 1.810 -1.491 -1.148
H 1.447 -1.775 1.599

18
C/C=C\N(C)CO conformer 4, 1.53 kcal/mol
C 1.199 0.806 -1.798
C 1.702 -0.062 -0.682
C 1.038 -0.631 0.335
N -0.325 -0.695 0.628
C -0.671 -0.705 2.037
C -1.297 -0.125 -0.228
O -1.429 1.283 0.008
H 1.995 1.470 -2.131
H 0.893 0.220 -2.668
H 0.359 1.423 -1.487
H 2.763 -0.275 -0.684
H 1.622 -1.189 1.058
H 0.001 -1.377 2.567
H -0.608 0.287 2.492
H -1.690 -1.075 2.153
H -1.007 -0.312 -1.260
H -2.256 -0.609 -0.027
H -2.288 1.564 -0.312

### C/C=C/N(C)Cc1ccc(C(F)(F)F)cc1

conformer,shape,energy above the lowest (kcal/mol)
1,C2-C3-N4-C5 8°; C3-N4-C6-C7 156°; N4-C6-C7-C8 136°; C9-C10-C11-F12 107°,0.00
2,C2-C3-N4-C5 8°; C3-N4-C6-C7 155°; N4-C6-C7-C8 143°; C9-C10-C11-F12 31°,0.01
3,C2-C3-N4-C5 6°; C3-N4-C6-C7 -86°; N4-C6-C7-C8 49°; C9-C10-C11-F12 159°,0.35
4,C2-C3-N4-C5 6°; C3-N4-C6-C7 -87°; N4-C6-C7-C8 49°; C9-C10-C11-F12 -27°,0.37
5,C2-C3-N4-C5 -6°; C3-N4-C6-C7 86°; N4-C6-C7-C8 143°; C9-C10-C11-F12 -85°,0.38